**Computed acidities (isolated molecules, 298.15 K, machine-learned potential, ±0.5 kcal/mol)**

COc1nc(C(C)=O)co1

| ion formed | atom | deprotonation enthalpy (kcal/mol) |
| --- | --- | --- |
| [CH2-]C(=O)c1coc(OC)n1 | C | 362.2 |

COc1nc(C(N)=O)co1

| ion formed | atom | deprotonation enthalpy (kcal/mol) |
| --- | --- | --- |
| COc1nc(C([NH-])=O)co1 | N | 359.5 |